**Tautomers (calculated, gas phase, 298.15 K, ±0.016 eV)**

tautomer A	tautomer B	ΔH (A to B) (eV)	ΔG (A to B) (eV)
O=CC1CCSCO1	OC=C1CCSCO1	0.358	0.361